**Calculated bond lengths and angles (gas phase, atoms numbered as in the SMILES, hydrogens last)**

CC(C)[C@]1([C@@H](O)c2cccc(S(N)(=O)=O)c2)C[C@](C)(P(C)C)C1:

| bond | length (Å) |
| --- | --- |
| C1-C2 | 1.527 |
| C2-C3 | 1.529 |
| C2-C4 | 1.541 |
| C4-C5 | 1.532 |
| C5-O6 | 1.431 |
| C5-C7 | 1.509 |
| C7:C8 | 1.394 |
| C8:C9 | 1.392 |
| C9:C10 | 1.388 |
| C10:C11 | 1.391 |
| C11-S12 | 1.762 |
| S12-N13 | 1.645 |
| S12=O14 | 1.427 |
| S12=O15 | 1.427 |
| C11:C16 | 1.388 |
| C4-C17 | 1.557 |
| C17-C18 | 1.555 |
| C18-C19 | 1.519 |
| C18-P20 | 1.852 |
| P20-C21 | 1.838 |
| P20-C22 | 1.837 |
| C18-C23 | 1.555 |
| C23-C4 | 1.558 |
| C16:C7 | 1.395 |

| angle | value (degrees) |
| --- | --- |
| C1-C2-C3 | 110.1 |
| C1-C2-C4 | 112.4 |
| C3-C2-C4 | 116.0 |
| C2-C4-C5 | 114.9 |
| C2-C4-C17 | 112.8 |
| C2-C4-C23 | 110.6 |
| C5-C4-C17 | 115.5 |
| C5-C4-C23 | 111.1 |
| C17-C4-C23 | 89.1 |
| C4-C5-O6 | 106.7 |
| C4-C5-C7 | 116.1 |
| O6-C5-C7 | 109.9 |
| C5-C7-C8 | 120.4 |
| C5-C7-C16 | 120.8 |

CC(C)[C@@]1(C)[C@@H](NO)[C@@H]1C(=O)Oc1ncn[nH]1:

| bond | length (Å) |
| --- | --- |
| C1-C2 | 1.527 |
| C2-C3 | 1.525 |
| C2-C4 | 1.520 |
| C4-C5 | 1.509 |
| C4-C6 | 1.491 |
| C6-N7 | 1.434 |
| N7-O8 | 1.440 |
| C6-C9 | 1.508 |
| C9-C10 | 1.467 |
| C10=O11 | 1.205 |
| C10-O12 | 1.367 |
| O12-C13 | 1.356 |
| C13:N14 | 1.308 |
| N14:C15 | 1.363 |
| C15:N16 | 1.318 |
| N16:N17 | 1.357 |
| C9-C4 | 1.538 |
| N17:C13 | 1.340 |

| angle | value (degrees) |
| --- | --- |
| C1-C2-C3 | 110.8 |
| C1-C2-C4 | 111.3 |
| C3-C2-C4 | 111.5 |
| C2-C4-C5 | 116.8 |
| C2-C4-C6 | 119.1 |
| C2-C4-C9 | 113.6 |
| C5-C4-C6 | 116.6 |
| C5-C4-C9 | 118.8 |
| C6-C4-C9 | 59.7 |
| C4-C6-N7 | 120.3 |
| C4-C6-C9 | 61.7 |
| N7-C6-C9 | 114.5 |
| C6-N7-O8 | 107.1 |
| C6-C9-C10 | 119.4 |

CC(C)[C@@]1(C)C[C@@H]1N(C=O)C[C@]1(C)CS1:

| bond | length (Å) |
| --- | --- |
| C1-C2 | 1.525 |
| C2-C3 | 1.525 |
| C2-C4 | 1.520 |
| C4-C5 | 1.509 |
| C4-C6 | 1.504 |
| C6-C7 | 1.506 |
| C7-N8 | 1.432 |
| N8-C9 | 1.359 |
| C9=O10 | 1.217 |
| N8-C11 | 1.451 |
| C11-C12 | 1.515 |
| C12-C13 | 1.507 |
| C12-C14 | 1.479 |
| C14-S15 | 1.815 |
| C7-C4 | 1.512 |
| S15-C12 | 1.833 |

| angle | value (degrees) |
| --- | --- |
| C1-C2-C3 | 111.0 |
| C1-C2-C4 | 112.3 |
| C3-C2-C4 | 111.3 |
| C2-C4-C5 | 117.1 |
| C2-C4-C6 | 116.3 |
| C2-C4-C7 | 116.0 |
| C5-C4-C6 | 116.5 |
| C5-C4-C7 | 118.6 |
| C6-C4-C7 | 59.9 |
| C4-C6-C7 | 60.3 |
| C6-C7-N8 | 119.6 |
| C6-C7-C4 | 59.8 |
| N8-C7-C4 | 120.9 |
| C7-N8-C9 | 122.0 |

CC(C)[C@@]1(C)C[C@H]1N(C=O)C[C@@]1(C)CS1:

| bond | length (Å) |
| --- | --- |
| C1-C2 | 1.527 |
| C2-C3 | 1.529 |
| C2-C4 | 1.521 |
| C4-C5 | 1.510 |
| C4-C6 | 1.504 |
| C6-C7 | 1.506 |
| C7-N8 | 1.433 |
| N8-C9 | 1.363 |
| C9=O10 | 1.216 |
| N8-C11 | 1.451 |
| C11-C12 | 1.513 |
| C12-C13 | 1.506 |
| C12-C14 | 1.479 |
| C14-S15 | 1.814 |
| C7-C4 | 1.513 |
| S15-C12 | 1.833 |

| angle | value (degrees) |
| --- | --- |
| C1-C2-C3 | 109.6 |
| C1-C2-C4 | 111.2 |
| C3-C2-C4 | 112.1 |
| C2-C4-C5 | 116.5 |
| C2-C4-C6 | 116.9 |
| C2-C4-C7 | 120.0 |
| C5-C4-C6 | 116.7 |
| C5-C4-C7 | 114.9 |
| C6-C4-C7 | 59.9 |
| C4-C6-C7 | 60.3 |
| C6-C7-N8 | 118.6 |
| C6-C7-C4 | 59.8 |
| N8-C7-C4 | 122.1 |
| C7-N8-C9 | 120.2 |